Enthalpies of homolysis, computed (isolated molecules, 298.15 K, ±2 kJ/mol)

C#Cc1ccccc1C(=O)O

{"bond": "C-C", "radicals_formed": "C#Cc1[c]cccc1 + O=[C]O", "enthalpy_of_homolysis_kj_per_mol": 434.4}
{"bond": "C-O", "radicals_formed": "C#Cc1ccccc1[C]=O + [OH]", "enthalpy_of_homolysis_kj_per_mol": 447.7}
{"bond": "O-H", "radicals_formed": "C#Cc1ccccc1C([O])=O + [H]", "enthalpy_of_homolysis_kj_per_mol": 449.5}
{"bond": "C-H", "radicals_formed": "C#Cc1c[c]ccc1C(=O)O + [H]", "enthalpy_of_homolysis_kj_per_mol": 472.8}
{"bond": "C-H", "radicals_formed": "C#Cc1cc[c]cc1C(=O)O + [H]", "enthalpy_of_homolysis_kj_per_mol": 474.3}
{"bond": "C-H", "radicals_formed": "C#Cc1ccc[c]c1C(=O)O + [H]", "enthalpy_of_homolysis_kj_per_mol": 475.3}
{"bond": "C-H", "radicals_formed": "C#Cc1[c]cccc1C(=O)O + [H]", "enthalpy_of_homolysis_kj_per_mol": 478.4}
{"bond": "C-H", "radicals_formed": "[C]#Cc1ccccc1C(=O)O + [H]", "enthalpy_of_homolysis_kj_per_mol": 551.6}
{"bond": "C-C", "radicals_formed": "[C]#C + O=C(O)c1[c]cccc1", "enthalpy_of_homolysis_kj_per_mol": 571.2}

OCc1c[nH]c(CO)n1

{"bond": "C-O", "radicals_formed": "[CH2]c1nc(CO)c[nH]1 + [OH]", "enthalpy_of_homolysis_kj_per_mol": 343.1}
{"bond": "C-H", "radicals_formed": "O[CH]c1nc(CO)c[nH]1 + [H]", "enthalpy_of_homolysis_kj_per_mol": 345.0}
{"bond": "C-H", "radicals_formed": "O[CH]c1c[nH]c(CO)n1 + [H]", "enthalpy_of_homolysis_kj_per_mol": 348.3}
{"bond": "C-O", "radicals_formed": "[OH] + [CH2]c1c[nH]c(CO)n1", "enthalpy_of_homolysis_kj_per_mol": 348.4}
{"bond": "N-H", "radicals_formed": "OCC1=C[N]C(CO)=N1 + [H]", "enthalpy_of_homolysis_kj_per_mol": 385.9}
{"bond": "O-H", "radicals_formed": "[O]Cc1nc(CO)c[nH]1 + [H]", "enthalpy_of_homolysis_kj_per_mol": 439.2}
{"bond": "O-H", "radicals_formed": "[O]Cc1c[nH]c(CO)n1 + [H]", "enthalpy_of_homolysis_kj_per_mol": 442.2}
{"bond": "C-C", "radicals_formed": "OCc1c[nH][c]n1 + [CH2]O", "enthalpy_of_homolysis_kj_per_mol": 444.5}
{"bond": "C-C", "radicals_formed": "[CH2]O + OCc1n[c]c[nH]1", "enthalpy_of_homolysis_kj_per_mol": 444.7}
{"bond": "C-H", "radicals_formed": "OCc1[c][nH]c(CO)n1 + [H]", "enthalpy_of_homolysis_kj_per_mol": 505.0}

CC1CCC(S(C)(=O)=O)C1

{"bond": "C-S", "radicals_formed": "CC1C[CH]CC1 + C[S](=O)=O", "enthalpy_of_homolysis_kj_per_mol": 296.7}
{"bond": "C-S", "radicals_formed": "CC1CCC([S](=O)=O)C1 + [CH3]", "enthalpy_of_homolysis_kj_per_mol": 299.3}
{"bond": "C-C", "radicals_formed": "[CH3] + CS(=O)(=O)C1C[CH]CC1", "enthalpy_of_homolysis_kj_per_mol": 369.6}
{"bond": "C-H", "radicals_formed": "C[C]1CCC(S(C)(=O)=O)C1 + [H]", "enthalpy_of_homolysis_kj_per_mol": 402.0}
{"bond": "C-H", "radicals_formed": "CC1CC[C](S(C)(=O)=O)C1 + [H]", "enthalpy_of_homolysis_kj_per_mol": 403.9}
{"bond": "C-H", "radicals_formed": "CC1C[CH]C(S(C)(=O)=O)C1 + [H]", "enthalpy_of_homolysis_kj_per_mol": 406.7}
{"bond": "C-H", "radicals_formed": "CC1[CH]C(S(C)(=O)=O)CC1 + [H]", "enthalpy_of_homolysis_kj_per_mol": 408.5}
{"bond": "C-H", "radicals_formed": "CC1[CH]CC(S(C)(=O)=O)C1 + [H]", "enthalpy_of_homolysis_kj_per_mol": 412.6}
{"bond": "C-H", "radicals_formed": "[CH2]C1CCC(S(C)(=O)=O)C1 + [H]", "enthalpy_of_homolysis_kj_per_mol": 425.1}
{"bond": "C-H", "radicals_formed": "[CH2]S(=O)(=O)C1CCC(C)C1 + [H]", "enthalpy_of_homolysis_kj_per_mol": 437.3}